Cube of single atoms of C and N, C17N2, computed

Start (Å):
C 0.01 -0.01 -0.11
C 1.47 -0.01 0.12
C 3.12 -0.03 -0.00
C 3.18 1.37 0.04
C 3.33 2.93 -0.01
C 2.00 3.24 -0.04
C 0.46 3.22 0.00
C 0.06 2.23 0.05
C 0.02 0.03 2.44
C 2.26 0.02 3.24
C 3.28 0.50 3.28
C 3.30 2.05 3.40
C 2.89 3.22 3.19
C 1.45 3.18 3.33
C -0.02 3.13 3.15
C -0.01 1.57 3.29
N 3.16 -0.09 1.58
C 3.27 3.24 1.68
N -0.05 3.26 1.67

Relaxed: C17N2
Energy released: 35.7 eV, ±2%

Relaxed positions (Å):
C 0.09 1.33 -0.82
C 1.23 1.05 -1.25
C 2.54 1.19 -1.57
C 3.16 2.04 -0.89
C 3.25 3.11 0.01
C 1.98 3.52 0.50
C 0.62 3.61 0.32
C -0.04 2.43 0.00
C 0.66 0.04 3.98
C 1.78 -0.41 4.36
C 3.53 0.44 3.97
C 3.68 1.44 3.27
C 2.87 2.40 2.61
C 1.46 2.24 2.88
C 0.21 2.21 2.37
C 0.56 1.21 3.29
N 3.02 -0.66 4.57
C 2.97 3.05 1.41
N -0.40 2.84 1.28

* * *

Heart of single atoms of P, P20

Start (Å):
P (0.05, 1.87, -0.00); P (0.76, 3.42, 0.01); P (2.42, 4.27, -0.01); P (4.02, 4.23, 0.01); P (5.39, 3.13, 0.05); P (5.87, 1.40, 0.12); P (5.29, -0.28, -0.10); P (4.22, -1.69, 0.11); P (2.88, -2.95, 0.07); P (1.52, -4.07, 0.05); P (0.40, -5.40, 0.01); P (-1.52, -4.14, -0.00); P (-2.85, -2.82, -0.12); P (-4.33, -1.65, 0.07); P (-5.35, -0.38, 0.05); P (-5.83, 1.46, 0.06); P (-5.51, 2.98, 0.08); P (-4.06, 4.13, 0.02); P (-2.36, 4.37, -0.06); P (-0.77, 3.42, 0.02)

Relaxed: P20
Energy released: 5043 kJ/mol, ±2%

Relaxed positions (Å):
P (0.52, -0.43, 0.84); P (1.51, 2.56, -0.08); P (1.17, 4.58, 0.74); P (3.05, 5.39, 0.84); P (4.67, 4.11, 0.13); P (4.57, 2.23, 0.95); P (2.56, 2.00, 1.77); P (2.42, -0.20, 1.53); P (1.42, -3.78, 1.02); P (0.10, -3.69, -0.40); P (-0.61, -5.18, -1.82); P (-1.96, -3.79, -2.52); P (-1.15, -2.09, -1.38); P (-2.85, -1.79, -0.04); P (-2.95, 0.27, -0.25); P (-4.49, 1.36, 0.60); P (-3.92, 3.33, 0.03); P (-2.17, 3.42, -1.04); P (-1.37, 1.40, -1.23); P (-0.31, 1.62, 0.75)

Heated to 2200 K, 1.5 ps at each temperature: P8, P6, P4 and P2

* * *

House of single atoms of H and Li, H11Li5

Start (Å):
H -2.93 0.04 -0.05
H -1.48 -0.03 -0.02
Li -0.15 0.00 -0.02
Li 1.19 -0.02 0.05
H 2.55 -0.10 -0.06
Li 3.00 1.05 -0.02
Li 2.98 2.32 -0.03
H 3.03 3.72 -0.04
H 1.95 4.70 -0.01
Li 1.10 5.60 -0.07
H 0.18 6.57 0.04
H -0.91 5.88 0.07
H -1.73 4.85 -0.00
H -2.70 3.97 -0.00
H -2.77 2.61 -0.01
H -2.94 1.37 -0.05

Relaxed: H2Li4, 4 H2 and HLi
Energy released: 1965 kJ/mol, ±2%

Relaxed positions (Å):
H (-4.98, 0.37, -0.10); H (-0.00, -1.51, 0.20); Li (0.25, 0.16, 0.01); Li (1.41, -2.46, 0.30); H (3.06, -2.09, 0.21); Li (3.29, -0.42, 0.03); Li (2.29, 2.35, -0.15); H (2.03, 6.21, -0.01); H (2.42, 6.84, 0.10); Li (0.62, 7.81, -0.11); H (0.72, 9.40, 0.04); H (-1.26, 7.01, -0.06); H (-0.93, 6.35, -0.13); H (-1.80, 0.35, -0.15); H (-1.64, 1.08, -0.24); H (-5.11, 1.10, -0.15)

Heated to 2200 K, 1.5 ps at each temperature: H2Li2, 4 H2, Li2 and HLi

* * *

Spiral of single atoms of C, C29

Start (Å):
C -0.22 0.84 0.07
C -1.38 -0.04 0.16
C -1.06 -1.48 0.03
C 0.14 -2.09 0.03
C 1.51 -1.89 -0.05
C 2.60 -0.84 -0.02
C 2.87 0.59 0.04
C 2.43 2.00 0.01
C 1.40 3.00 0.09
C 0.02 3.41 0.04
C -1.44 3.37 -0.08
C -2.76 2.86 -0.00
C -3.66 1.66 -0.02
C -4.14 0.29 -0.04
C -4.15 -1.05 -0.01
C -3.80 -2.67 0.04
C -2.83 -3.78 -0.02
C -1.71 -4.44 -0.04
C -0.25 -4.90 -0.02
C 1.28 -4.90 -0.12
C 2.62 -4.47 0.06
C 3.93 -3.60 0.04
C 4.77 -2.60 0.02
C 5.44 -1.28 0.03
C 5.71 0.17 0.08
C 5.59 1.70 0.04
C 5.01 3.02 -0.10
C 4.13 4.24 0.09
C 3.14 5.34 0.01

Relaxed: C29
Energy released: 30.8 eV, ±2%

* * *

Spring of single atoms of Be and O, Be12O13

Start (Å):
Be 2.44 0.01 -0.07
Be 1.91 1.44 0.38
Be 0.62 2.22 0.57
O -0.96 2.26 1.01
Be -2.12 1.28 1.23
O -2.34 -0.22 1.54
O -1.79 -1.58 1.97
Be -0.40 -2.35 2.13
Be 1.05 -2.15 2.54
Be 2.15 -1.02 2.86
Be 2.39 0.30 3.29
O 1.71 1.67 3.64
O 0.31 2.39 3.90
Be -1.27 2.10 4.13
O -2.22 0.84 4.46
O -2.26 -0.63 4.70
O -1.51 -1.76 5.28
Be -0.06 -2.36 5.43
O 1.35 -1.97 5.82
Be 2.29 -0.69 6.17
O 2.25 0.88 6.52
Be 1.25 1.95 6.63
O -0.08 2.35 7.01
O -1.58 1.84 7.46
O -2.46 0.50 7.80

Relaxed: Be12O11 and O2 (oxygen)
Energy released: 48.9 eV, ±2%

Heated to 2200 K, 1.5 ps at each temperature: Be12O13

* * *

Wheel of single atoms of C and H, C9H18

Start (Å):
H (3.24, 0.01, 0.01); H (2.89, 1.04, 0.03); C (2.51, 2.08, -0.00); H (1.58, 2.78, -0.04); H (0.48, 3.05, -0.07); C (-0.63, 3.11, 0.06); H (-1.70, 2.77, -0.04); H (-2.38, 1.95, -0.05); H (-2.99, 0.99, 0.02); H (-3.24, -0.09, -0.02); C (-2.95, -1.11, 0.04); H (-2.37, -2.02, 0.01); C (-1.73, -2.82, -0.03); H (-0.51, -3.06, 0.08); H (0.53, -3.05, 0.03); H (1.73, -2.87, -0.04); H (2.41, -2.00, -0.00); C (2.92, -0.97, 0.03); C (-2.19, 0.01, 0.01); H (-1.17, 0.02, -0.03); C (-0.03, -0.10, 0.05); C (1.23, -0.02, 0.01); H (2.15, 0.03, -0.06); H (0.08, -2.24, 0.02); H (0.04, -1.15, 0.09); C (-0.04, 1.03, 0.01); H (0.03, 2.14, -0.05)

Relaxed: C2H4, C3H3, C2H2, CH3, CH2 and 2 H2 (hydrogen)
Energy released: 42.1 eV, ±2%

Heated to 2200 K, 1.5 ps at each temperature: C4H5, C2H4, C2H2, CH3 and 2 H2